## Conformers of C#Cc1ncc(CO)cn1, computed (gas phase, atoms numbered as in the SMILES, hydrogens last, ±0.1 kcal/mol)

conformer: shape | energy above the lowest (kcal/mol)
1: C5-C6-C7-O8 -50°; C6-C7-O8-H15 -61° | 0.00
2: C5-C6-C7-O8 -160°; C6-C7-O8-H15 -177° | 0.51